**Effects of one substituent, computed (gas phase, 298.15 K, from a machine-learned potential, ±2 kJ/mol)**

Bond dissociation enthalpy

substituent,molecule,product,bond dissociation enthalpy (kJ/mol)
formyl,NC(=O)CCc1cccc(C=O)c1,NC(=O)CCc1[c]c(C=O)ccc1 + [H],474.0
fluoro,NC(=O)CCc1cccc(F)c1,NC(=O)CCc1[c]c(F)ccc1 + [H],480.4
vinyl,C=Cc1cccc(CCC(N)=O)c1,C=Cc1[c]c(CCC(N)=O)ccc1 + [H],472.3
isopropyl,CC(C)c1cccc(CCC(N)=O)c1,CC(C)c1[c]c(CCC(N)=O)ccc1 + [H],471.6
amino,NC(=O)CCc1cccc(N)c1,NC(=O)CCc1[c]c(N)ccc1 + [H],474.3

Deprotonation enthalpy

substituent,molecule,product,deprotonation enthalpy (kJ/mol)
methylthio,CSCC(C)CC=O,CSCC(C)[CH-]C=O,1494.6
H,CC(C)CC=O,CC(C)[CH-]C=O,1522.1
ethynyl,C#CCC(C)CC=O,C#CCC(C)[CH-]C=O,1500.6
ethyl,CCCC(C)CC=O,CCCC(C)[CH-]C=O,1509.2
vinyl,C=CCC(C)CC=O,C=CCC(C)[CH-]C=O,1509.7

Proton affinity

substituent,molecule,product,proton affinity (kJ/mol)
ethynyl,C#CCNC(=O)OCBr,C#CCNC(=[OH+])OCBr,838.3
hydroxymethyl,O=C(NCCO)OCBr,OCCNC(=[OH+])OCBr,891.2
formyl,O=CCNC(=O)OCBr,O=CCNC(=[OH+])OCBr,850.4
acetyl,CC(=O)CNC(=O)OCBr,CC(=O)CNC(=[OH+])OCBr,864.9
amino,NCNC(=O)OCBr,NCNC(=[OH+])OCBr,885.7